Enthalpies of isomers of C10H18OS, calculated (isolated molecules, 298.15 K, ±0.9 kJ/mol)

isomer,relative enthalpy (kJ/mol)
C1CC[C@@H]2CSCCC[C@@H]2OC1,0
C1CC[C@@H]2CSCCC[C@H]2OC1,9